**Heats of reaction, computed (gas phase, 298.15 K, from a machine-learned potential, ±0.6 kcal/mol)**

reaction: heat of reaction (kcal/mol) | ΔG (kcal/mol)
N#CCC(=O)OCCN + methane, C = hydrogen cyanide, C#N + CCC(=O)OCCN: 5.6 | 5.1
N#CCC(=O)OCF + chlorine, ClCl = N#CCC(=O)OC(F)Cl + hydrogen chloride, Cl: -27.8 | -27.3
N#CCC(=O)OCN + chlorine, ClCl = N#CC(Cl)C(=O)OCN + hydrogen chloride, Cl: -19.8 | -19.2
N#CCC(=O)OCO + water, O = N#CCC(=O)O + OCO: 3.6 | 2.2
N#CCC(=O)OCS + methane, C = acetonitrile, CC#N + CC(=O)OCS: -3.8 | -5.5
N#CCOC(=O)CBr + water, O = NC(=O)COC(=O)CBr: -23.5 | -12.0
N#CCOC(=O)CC#N + methane, C = CCC#N + N#CCOC=O: 4.0 | 2.1
N#CCOC(=O)CCO + chlorine, ClCl = N#CCOC(=O)C(Cl)CO + hydrogen chloride, Cl: -24.7 | -24.0